**Bond lengths and angles, calculated (gas phase, atoms numbered as in the SMILES, hydrogens last)**

CC(=O)Nc1cc2cccc(N(C)C)c2[nH]1

bond	length (Å)
C1-C2	1.506
C2=O3	1.221
C2-N4	1.364
N4-C5	1.395
C5:C6	1.370
C6:C7	1.433
C7:C8	1.403
C8:C9	1.380
C9:C10	1.408
C10:C11	1.389
C11-N12	1.415
N12-C13	1.449
N12-C14	1.460
C11:C15	1.402
C15:N16	1.375
N16:C5	1.367
C15:C7	1.408

angle	value (degrees)
C1-C2-O3	121.9
C1-C2-N4	115.2
O3-C2-N4	122.9
C2-N4-C5	126.1
N4-C5-C6	128.1
N4-C5-N16	121.1
C6-C5-N16	110.8
C5-C6-C7	106.0
C6-C7-C8	133.9
C6-C7-C15	106.9
C8-C7-C15	119.1
C7-C8-C9	118.2
C8-C9-C10	121.8
C9-C10-C11	121.4

OCN1CCC[C@@H]2CCCC[C@H]21

bond	length (Å)
O1-C2	1.436
C2-N3	1.424
N3-C4	1.455
C4-C5	1.529
C5-C6	1.523
C6-C7	1.525
C7-C8	1.525
C8-C9	1.524
C9-C10	1.525
C10-C11	1.525
C11-C12	1.522
C12-N3	1.464
C12-C7	1.537

angle	value (degrees)
O1-C2-N3	117.5
C2-N3-C4	116.1
C2-N3-C12	118.4
C4-N3-C12	112.2
N3-C4-C5	114.4
C4-C5-C6	109.7
C5-C6-C7	111.6
C6-C7-C8	111.2
C6-C7-C12	110.1
C8-C7-C12	110.1
C7-C8-C9	112.0
C8-C9-C10	110.7
C9-C10-C11	110.9
C10-C11-C12	110.7

NCc1cc2cccc(C=O)c2[nH]1

bond	length (Å)
N1-C2	1.462
C2-C3	1.491
C3:C4	1.369
C4:C5	1.433
C5:C6	1.399
C6:C7	1.389
C7:C8	1.399
C8:C9	1.392
C9-C10	1.459
C10=O11	1.218
C9:C12	1.401
C12:N13	1.362
N13:C3	1.377
C12:C5	1.414

angle	value (degrees)
N1-C2-C3	110.0
C2-C3-C4	130.7
C2-C3-N13	119.9
C4-C3-N13	109.4
C3-C4-C5	106.9
C4-C5-C6	134.7
C4-C5-C12	106.4
C6-C5-C12	118.8
C5-C6-C7	119.5
C6-C7-C8	120.8
C7-C8-C9	121.3
C8-C9-C10	121.1
C8-C9-C12	117.5
C10-C9-C12	121.4

N#Cc1c[nH]c(B(O)O)n1

bond	length (Å)
N1#C2	1.158
C2-C3	1.425
C3:C4	1.375
C4:N5	1.359
N5:C6	1.366
C6-B7	1.557
B7-O8	1.358
B7-O9	1.351
C6:N10	1.322
N10:C3	1.372

angle	value (degrees)
N1-C2-C3	178.7
C2-C3-C4	126.6
C2-C3-N10	122.8
C4-C3-N10	110.6
C3-C4-N5	104.9
C4-N5-C6	108.4
N5-C6-B7	125.7
N5-C6-N10	110.5
B7-C6-N10	123.8
C6-B7-O8	117.9
C6-B7-O9	120.2
O8-B7-O9	121.9
C6-N10-C3	105.5

CS(=O)(=O)C(=O)CC(=O)F

bond	length (Å)
C1-S2	1.759
S2=O3	1.434
S2=O4	1.432
S2-C5	1.844
C5=O6	1.195
C5-C7	1.509
C7-C8	1.503
C8=O9	1.182
C8-F10	1.337

angle	value (degrees)
C1-S2-O3	109.8
C1-S2-O4	109.8
C1-S2-C5	101.8
O3-S2-O4	120.6
O3-S2-C5	106.5
O4-S2-C5	106.6
S2-C5-O6	119.7
S2-C5-C7	114.4
O6-C5-C7	125.9
C5-C7-C8	108.4
C7-C8-O9	127.4
C7-C8-F10	110.9
O9-C8-F10	121.7